Conformers, computed (isolated molecules, atoms numbered as in the SMILES, hydrogens last, from a machine-learned potential, ±0.004 eV):

**C=CCCC#Cc1c[nH]c(B(O)OC)n1**

conformer	shape	ΔE (eV)
1	C1-C2-C3-C4 118°; C2-C3-C4-C5 178°; N9-C10-B11-O12 180°; C10-B11-O12-H25 0°; C10-B11-O13-C14 180°	0.000
2	C1-C2-C3-C4 119°; C2-C3-C4-C5 177°; N9-C10-B11-O12 180°; C10-B11-O12-H25 0°; C10-B11-O13-C14 180°	0.004
3	C1-C2-C3-C4 -115°; C2-C3-C4-C5 66°; N9-C10-B11-O12 180°; C10-B11-O12-H25 0°; C10-B11-O13-C14 180°	0.011
4	C1-C2-C3-C4 -115°; C2-C3-C4-C5 65°; N9-C10-B11-O12 -180°; C10-B11-O12-H25 0°; C10-B11-O13-C14 -180°	0.011
5	C1-C2-C3-C4 -110°; C2-C3-C4-C5 65°; N9-C10-B11-O12 1°; C10-B11-O12-H25 -180°; C10-B11-O13-C14 0°	0.123

**ClC[C@H]1CC[C@H]1c1ccc(Cl)cc1**

conformer	shape	ΔE (eV)
1	Cl1-C2-C3-C4 72°; C5-C6-C7-C8 -13°	0.000
2	Cl1-C2-C3-C4 68°; C5-C6-C7-C8 -163°	0.019
3	Cl1-C2-C3-C4 -44°; C5-C6-C7-C8 174°	0.056
4	Cl1-C2-C3-C4 -39°; C5-C6-C7-C8 12°	0.118

**C#C[C@]1(NC(=O)c2ccncn2)C[C@H](OC)N[C@H]1Oc1nnsn1**

conformer	shape	ΔE (eV)
1	C2-C3-N4-C5 71°; C3-N4-C5-O6 2°; N4-C5-C7-C8 -178°; C13-C14-O15-C16 -178°; N17-C18-O19-C20 -74°	0.000
2	C2-C3-N4-C5 69°; C3-N4-C5-O6 1°; N4-C5-C7-C8 -178°; C13-C14-O15-C16 -178°; N17-C18-O19-C20 -137°	0.058
3	C2-C3-N4-C5 -178°; C3-N4-C5-O6 6°; N4-C5-C7-C8 -179°; C13-C14-O15-C16 178°; N17-C18-O19-C20 -169°	0.123
4	C2-C3-N4-C5 -151°; C3-N4-C5-O6 9°; N4-C5-C7-C8 -180°; C13-C14-O15-C16 77°; N17-C18-O19-C20 -72°; hydrogen bond N4-H···N12 2.12 Å	0.139
5	C2-C3-N4-C5 -64°; C3-N4-C5-O6 -5°; N4-C5-C7-C8 178°; C13-C14-O15-C16 76°; N17-C18-O19-C20 -155°	0.200

**C#C[C@]1(NC(=O)c2ccncn2)C[C@@H](OC)N[C@H]1Oc1nnsn1**

conformer	shape	ΔE (eV)
1	C2-C3-N4-C5 70°; C3-N4-C5-O6 -3°; N4-C5-C7-C8 -180°; C13-C14-O15-C16 -178°; N17-C18-O19-C20 -73°	0.000
2	C2-C3-N4-C5 69°; C3-N4-C5-O6 -4°; N4-C5-C7-C8 179°; C13-C14-O15-C16 -178°; N17-C18-O19-C20 -69°	0.022
3	C2-C3-N4-C5 -63°; C3-N4-C5-O6 4°; N4-C5-C7-C8 -177°; C13-C14-O15-C16 -75°; N17-C18-O19-C20 -65°	0.094
4	C2-C3-N4-C5 -77°; C3-N4-C5-O6 -7°; N4-C5-C7-C8 179°; C13-C14-O15-C16 -178°; N17-C18-O19-C20 -154°; hydrogen bond N4-H···N21 2.18 Å	0.114

**C#C[C@]1(NC(=O)c2ccncn2)C[C@@H](OC)N[C@@H]1Oc1nnsn1**

conformer	shape	ΔE (eV)
1	C2-C3-N4-C5 59°; C3-N4-C5-O6 -5°; N4-C5-C7-C8 176°; C13-C14-O15-C16 177°; N17-C18-O19-C20 154°; hydrogen bond N4-H···O15 2.28 Å	0.000
2	C2-C3-N4-C5 62°; C3-N4-C5-O6 1°; N4-C5-C7-C8 179°; C13-C14-O15-C16 60°; N17-C18-O19-C20 152°	0.110
3	C2-C3-N4-C5 -66°; C3-N4-C5-O6 6°; N4-C5-C7-C8 -177°; C13-C14-O15-C16 -79°; N17-C18-O19-C20 157°	0.135
4	C2-C3-N4-C5 174°; C3-N4-C5-O6 2°; N4-C5-C7-C8 -179°; C13-C14-O15-C16 -170°; N17-C18-O19-C20 166°	0.143
5	C2-C3-N4-C5 -66°; C3-N4-C5-O6 -6°; N4-C5-C7-C8 178°; C13-C14-O15-C16 -175°; N17-C18-O19-C20 157°; hydrogen bond N4-H···N24 2.09 Å	0.170

**Cc1cccc(/C=C/CC(C)(C)C)c1**

conformer	shape	ΔE (eV)
1	C5-C6-C7-C8 -176°; C7-C8-C9-C10 112°; C8-C9-C10-C11 -62°	0.000
2	C5-C6-C7-C8 -3°; C7-C8-C9-C10 110°; C8-C9-C10-C11 58°	0.001
3	C5-C6-C7-C8 -7°; C7-C8-C9-C10 112°; C8-C9-C10-C11 177°	0.001
4	C5-C6-C7-C8 -7°; C7-C8-C9-C10 -112°; C8-C9-C10-C11 62°	0.001